Computed vibrations (isolated molecules, harmonic)

**C(=C/N1C[C@@H]2CCC[C@H]2[C@@H]2CC[C@@H]2C1)/c1ccccn1, C18H24N2**

Harmonic vibrations (cm^-1): 30, 36, 55, 83, 98, 104, 149, 174, 210, 229, 243, 259, 269, 306, 341, 360, 413, 426, 431, 453, 473, 541, 566, 570, 613, 632, 650, 673, 724, 744, 752, 777, 791, 796, 819, 866, 878, 888, 893, 904, 913, 928, 938, 951, 957, 962, 979, 984, 1003, 1004, 1009, 1040, 1051, 1061, 1067, 1088, 1108, 1114, 1119, 1136, 1152, 1164, 1169, 1188, 1202, 1222, 1233, 1234, 1256, 1260, 1264, 1266, 1274, 1279, 1286, 1296, 1310, 1319, 1322, 1333, 1336, 1347, 1356, 1362, 1380, 1396, 1410, 1416, 1444, 1450, 1486, 1487, 1493, 1495, 1499, 1501, 1506, 1514, 1522, 1599, 1636, 1676, 3004, 3018, 3024, 3028, 3034, 3034, 3037, 3043, 3047, 3059, 3066, 3078, 3082, 3087, 3095, 3104, 3110, 3126, 3140, 3158, 3175, 3181, 3196, 3211
Zero-point energy: 244.6 kcal/mol
Entropy at 298.15 K (vibrations below 60 cm^-1 counted as 60): 547.4 J/(mol K)
Rotational constants (GHz): 0.598, 0.214, 0.179

**C(=C/N1C[C@@H]2CCC[C@@H]2[C@H]2CC[C@@H]2C1)/c1ccccn1, C18H24N2**

Harmonic vibrations (cm^-1): 21, 41, 44, 73, 94, 107, 155, 195, 205, 245, 257, 265, 306, 320, 361, 386, 416, 427, 440, 448, 482, 531, 556, 563, 575, 620, 632, 646, 710, 744, 762, 774, 792, 814, 832, 855, 882, 886, 898, 916, 922, 934, 943, 949, 956, 959, 972, 982, 1005, 1011, 1026, 1040, 1046, 1066, 1074, 1094, 1103, 1110, 1135, 1144, 1146, 1162, 1163, 1182, 1205, 1210, 1222, 1245, 1246, 1248, 1255, 1262, 1280, 1284, 1292, 1306, 1309, 1319, 1321, 1328, 1344, 1347, 1352, 1359, 1384, 1399, 1406, 1407, 1424, 1454, 1466, 1487, 1490, 1495, 1496, 1503, 1508, 1512, 1520, 1609, 1633, 1680, 3000, 3006, 3013, 3019, 3024, 3032, 3039, 3053, 3054, 3055, 3069, 3084, 3089, 3093, 3101, 3102, 3114, 3124, 3149, 3165, 3182, 3189, 3196, 3210
Zero-point energy: 244.7 kcal/mol
Entropy at 298.15 K (vibrations below 60 cm^-1 counted as 60): 544.0 J/(mol K)
Rotational constants (GHz): 0.621, 0.242, 0.196

**C(=C\N1CC[C@H](/N=N/c2nnsn2)S1)/c1cccnn1, C10H10N8S2**

Harmonic vibrations (cm^-1): 9, 12, 27, 56, 68, 73, 93, 108, 139, 170, 210, 243, 257, 314, 324, 336, 363, 373, 431, 467, 498, 535, 560, 565, 609, 633, 640, 645, 697, 716, 751, 760, 782, 788, 837, 844, 869, 893, 924, 942, 953, 966, 990, 1004, 1034, 1040, 1045, 1065, 1116, 1122, 1127, 1165, 1180, 1206, 1220, 1237, 1242, 1261, 1308, 1319, 1324, 1337, 1346, 1376, 1388, 1424, 1442, 1473, 1478, 1510, 1564, 1586, 1627, 1685, 3026, 3074, 3093, 3108, 3134, 3176, 3186, 3187, 3197, 3212
Zero-point energy: 133.1 kcal/mol
Entropy at 298.15 K (vibrations below 60 cm^-1 counted as 60): 575.6 J/(mol K)
Rotational constants (GHz): 0.533, 0.105, 0.094

**C(=C\N1CC[C@H](Oc2nnno2)C1)/c1cccnc1, C12H13N5O2**

Harmonic vibrations (cm^-1): 16, 24, 44, 62, 80, 91, 115, 147, 191, 208, 257, 296, 308, 324, 349, 404, 407, 476, 509, 518, 583, 630, 654, 674, 687, 720, 732, 776, 792, 800, 829, 845, 886, 895, 915, 936, 952, 956, 962, 989, 996, 1008, 1012, 1039, 1046, 1063, 1092, 1122, 1136, 1146, 1191, 1202, 1214, 1217, 1244, 1255, 1278, 1317, 1329, 1335, 1352, 1356, 1369, 1387, 1400, 1413, 1429, 1453, 1458, 1480, 1510, 1517, 1529, 1612, 1621, 1634, 1697, 2997, 3009, 3071, 3079, 3100, 3131, 3146, 3152, 3166, 3174, 3177, 3183, 3205
Zero-point energy: 157.4 kcal/mol
Entropy at 298.15 K (vibrations below 60 cm^-1 counted as 60): 539.6 J/(mol K)
Rotational constants (GHz): 0.712, 0.154, 0.133

**C(=C/N1CC[C@H]2CCNC[C@H]2C1)/ONC1NCCCN1, C14H27N5O**

Harmonic vibrations (cm^-1): 18, 21, 41, 58, 73, 99, 116, 145, 192, 204, 216, 249, 258, 265, 288, 312, 346, 355, 374, 378, 428, 436, 465, 492, 500, 536, 543, 562, 592, 606, 627, 732, 742, 761, 784, 813, 819, 843, 863, 871, 882, 884, 890, 917, 926, 953, 964, 968, 977, 993, 1011, 1030, 1037, 1049, 1061, 1087, 1098, 1114, 1129, 1132, 1148, 1155, 1159, 1164, 1180, 1188, 1198, 1203, 1208, 1233, 1243, 1262, 1273, 1278, 1284, 1299, 1308, 1311, 1323, 1346, 1355, 1362, 1370, 1375, 1378, 1380, 1384, 1388, 1391, 1403, 1406, 1413, 1422, 1427, 1465, 1478, 1490, 1490, 1491, 1495, 1499, 1510, 1512, 1517, 1521, 1527, 1530, 1717, 2936, 2937, 2962, 2966, 2977, 3006, 3020, 3029, 3032, 3033, 3038, 3041, 3061, 3066, 3074, 3081, 3088, 3088, 3090, 3092, 3101, 3189, 3222, 3459, 3479, 3524, 3554
Zero-point energy: 266.9 kcal/mol
Entropy at 298.15 K (vibrations below 60 cm^-1 counted as 60): 581.1 J/(mol K)
Rotational constants (GHz): 0.737, 0.141, 0.126